Calculated bonds broken and formed (isolated molecules, 298.15 K, bond dissociation enthalpies in kcal/mol, ±0.6 kcal/mol)

O=CCC(CC1CCC1)c1ccncc1 + hydrogen peroxide, OO → formic acid, O=CO + OCC(CC1CCC1)c1ccncc1
Broken: C-C in O=CCC(CC1CCC1)c1ccncc1 83.7, O-O in hydrogen peroxide, OO 50.1
Formed: C-O in formic acid, O=CO 109.2, C-O in OCC(CC1CCC1)c1ccncc1 94.6
ΔH = 133.8 - 203.8 = -70.0 kcal/mol